Electron affinities of radicals, calculated (isolated molecules, 298.15 K, machine-learned potential, ±1.8 kJ/mol)

| radical | anion | electron affinity (kJ/mol) |
| --- | --- | --- |
| [O]CC1COCO1 | [O-]CC1COCO1 | 212 |
| O=C(O)[CH]C1COCO1 | O=C(O)[CH-]C1COCO1 | 218 |
| [S]C1COCO1 | [S-]C1COCO1 | 239 |
| [O]C1COCO1 | [O-]C1COCO1 | 252 |
| [O]B(O)C1COCO1 | [O-]B(O)C1COCO1 | 317 |
| [C]#CC1=NOCC1 | [C-]#CC1=NOCC1 | 337 |
| [O]C(=O)CC1COCO1 | O=C([O-])CC1COCO1 | 361 |